## Computed deprotonation enthalpies (gas phase, 298.15 K, from a machine-learned potential, ±0.02 eV)

### OCc1cnc(F)cn1

{"ion_formed": "[O-]Cc1cnc(F)cn1", "atom": "O", "deprotonation_enthalpy_ev": 15.673}

### CC(=O)N1CCCSC1

{"ion_formed": "[CH2-]C(=O)N1CCCSC1", "atom": "C", "deprotonation_enthalpy_ev": 16.155}

### OCC#CCS

{"ion_formed": "OCC#CC[S-]", "atom": "S", "deprotonation_enthalpy_ev": 14.977}
{"ion_formed": "[O-]CC#CCS", "atom": "O", "deprotonation_enthalpy_ev": 16.008}

### COC(=O)CC=CCl

{"ion_formed": "COC(=O)[CH-]C=CCl", "atom": "C", "deprotonation_enthalpy_ev": 15.135}

### C=CCC(=NO)C(N)=O

{"ion_formed": "C=CCC(=N[O-])C(N)=O", "atom": "O", "deprotonation_enthalpy_ev": 14.825}
{"ion_formed": "C=CCC(=NO)C([NH-])=O", "atom": "N", "deprotonation_enthalpy_ev": 15.506}